# Proton affinities (calculated, gas phase, 298.15 K, ±2 kJ/mol)

## CC(=O)C=Cc1ccc(F)cc1

| ion formed | atom | proton affinity (kJ/mol) |
| --- | --- | --- |
| CC(=[OH+])C=Cc1ccc(F)cc1 | O | 883 |

## C=CC1CC(S)OC1=O

| ion formed | atom | proton affinity (kJ/mol) |
| --- | --- | --- |
| C=CC1CC(S)OC1=[OH+] | O | 841 |
| C=CC1CC(S)[OH+]C1=O | O | 765 |
| C=CC1CC([SH2+])OC1=O | S | 762 |

## CCC(CO)CO

| ion formed | atom | proton affinity (kJ/mol) |
| --- | --- | --- |
| CCC(CO)C[OH2+] | O | 864 |